Electron affinities of radicals, computed (gas phase, 298.15 K, machine-learned potential, ±0.6 kcal/mol)

radical                       anion                          electron affinity (kcal/mol)
[CH2]C(=O)NC=CC(CC(=O)O)OC=C  C=COC(C=CNC([CH2-])=O)CC(=O)O  47.8
C=COC(C=C[NH])C(F)(F)F        C=COC(C=C[NH-])C(F)(F)F        49.8
C=COC(C=COC(C)=O)CC[O]        C=COC(C=COC(C)=O)CC[O-]        50.9
[CH2]C(=O)NC=CC(OC=C)OC(C)=O  C=COC(C=CNC([CH2-])=O)OC(C)=O  51.0
C=COC([CH]C(=O)O)C=CNC(C)=O   C=COC(C=CNC(C)=O)[CH-]C(=O)O   56.1
[CH2]C(=O)OC=CC(CCO)OC=C      C=COC(C=COC([CH2-])=O)CCO      60.5
[CH2]C(=O)OC(C=CNC(C)=O)OC=C  C=COC(C=CNC(C)=O)OC([CH2-])=O  63.8
C=COC(C=C[N]C(C)=O)CC(=O)O    C=COC(C=C[N-]C(C)=O)CC(=O)O    64.3
C=COC(C=C[N]C(C)=O)OC(C)=O    C=COC(C=C[N-]C(C)=O)OC(C)=O    66.7
C=COC(C=CNC(C)=O)CC([O])=O    C=COC(C=CNC(C)=O)CC(=O)[O-]    89.7